**Calculated vibrations of O=[N+]([O-])[C@@H]1CC[C@@H](c2ccc(F)cc2)CC1, C12H14FNO2 (isolated molecules, harmonic)**

Vibrational wavenumbers, cm⁻¹: 25, 38, 43, 65, 144, 171, 205, 226, 234, 265, 351, 397, 402, 413, 423, 458, 480, 532, 544, 570, 645, 726, 742, 748, 794, 805, 830, 831, 849, 872, 919, 920, 942, 955, 976, 996, 1031, 1034, 1049, 1078, 1108, 1119, 1144, 1176, 1178, 1224, 1247, 1266, 1268, 1278, 1310, 1321, 1328, 1329, 1344, 1357, 1380, 1387, 1389, 1402, 1417, 1453, 1488, 1497, 1499, 1512, 1553, 1608, 1643, 1660, 3013, 3028, 3033, 3050, 3051, 3086, 3088, 3094, 3102, 3117, 3178, 3180, 3214, 3216
Zero-point energy: 154.5 kcal/mol
Entropy at 298.15 K (vibrations below 60 cm^-1 counted as 60): 490.6 J/(mol K)
Rotational constants (GHz): 2.072, 0.191, 0.188